**Computed conformers (isolated molecules, atoms numbered as in the SMILES, hydrogens last, machine-learned potential, ±0.4 kJ/mol)**

C[Si](C)(C)[C@H]1CCc2cnnnc2[C@@H]1CN:

conformer,shape,energy above the lowest (kJ/mol)
1,C1-Si2-C5-C6 160°; C13-C14-C15-N16 171°; C14-C15-N16-H35 -74°,0.0
2,C1-Si2-C5-C6 -56°; C13-C14-C15-N16 -57°; C14-C15-N16-H35 81°,0.9
3,C1-Si2-C5-C6 40°; C13-C14-C15-N16 175°; C14-C15-N16-H35 -158°,3.7
4,C1-Si2-C5-C6 -178°; C13-C14-C15-N16 70°; C14-C15-N16-H35 67°,4.4
5,C1-Si2-C5-C6 -82°; C13-C14-C15-N16 79°; C14-C15-N16-H35 -51°; hydrogen bond N16-H···N12 2.26 Å,4.5

C[Si](C)(C)[C@H]1CCc2n[nH]nc21:

conformer,shape,energy above the lowest (kJ/mol)
1,C1-Si2-C5-C6 -54°,0.0
2,C1-Si2-C5-C6 178°,0.7

C[Si](C)(C)[C@H]1CCc2nccc(S)c21:

conformer,shape,energy above the lowest (kJ/mol)
1,C1-Si2-C5-C6 -173°; C11-C12-S13-H31 -8°,0.0
2,C1-Si2-C5-C6 65°; C11-C12-S13-H31 178°,1.1
3,C1-Si2-C5-C6 34°; C11-C12-S13-H31 2°,12.4
4,C1-Si2-C5-C6 -82°; C11-C12-S13-H31 -156°,13.5

C[Si](C)(C)[C@H]1CCc2oncc2O1:

conformer,shape,energy above the lowest (kJ/mol)
1,C1-Si2-C5-C6 -178°,0.0
2,C1-Si2-C5-C6 -78°,4.7

C[Si](C)(C)[C@H]1CN(/C=C/c2cnco2)C[C@H]1Cl:

conformer,shape,energy above the lowest (kJ/mol)
1,C1-Si2-C5-C6 81°; C6-N7-C8-C9 -12°; C8-C9-C10-C11 180°,0.0
2,C1-Si2-C5-C6 78°; C6-N7-C8-C9 179°; C8-C9-C10-C11 -180°,1.7
3,C1-Si2-C5-C6 -162°; C6-N7-C8-C9 -13°; C8-C9-C10-C11 -28°,6.2
4,C1-Si2-C5-C6 44°; C6-N7-C8-C9 -163°; C8-C9-C10-C11 180°,7.4

C[Si](C)(C)[C@H]1CN(/C=C/c2cnco2)C[C@@H]1Cl:

conformer,shape,energy above the lowest (kJ/mol)
1,C1-Si2-C5-C6 62°; C6-N7-C8-C9 -173°; C8-C9-C10-C11 180°,0.0
2,C1-Si2-C5-C6 -53°; C6-N7-C8-C9 10°; C8-C9-C10-C11 -179°,0.0
3,C1-Si2-C5-C6 -71°; C6-N7-C8-C9 7°; C8-C9-C10-C11 -179°,0.0
4,C1-Si2-C5-C6 -73°; C6-N7-C8-C9 -172°; C8-C9-C10-C11 -180°,1.5